Conformers of CN(C)C/C=N/CC=O, computed (isolated molecules, atoms numbered as in the SMILES, hydrogens last, from a machine-learned potential, ±0.4 kJ/mol)

conformer: shape | energy above the lowest (kJ/mol)
1: C1-N2-C4-C5 169°; N2-C4-C5-N6 131°; C5-N6-C7-C8 128°; N6-C7-C8-O9 -151° | 0.00
2: C1-N2-C4-C5 -168°; N2-C4-C5-N6 -129°; C5-N6-C7-C8 129°; N6-C7-C8-O9 -152° | 0.31